Bond strengths, calculated (gas phase, 298.15 K, from a machine-learned potential, ±0.02 eV)

CCC[SiH2]N(C)C:

{"bond": "C-H", "radicals_formed": "[CH2]CC[SiH2]N(C)C + [H]", "bond_dissociation_enthalpy_ev": 4.394}
{"bond": "C-H", "radicals_formed": "CC[CH][SiH2]N(C)C + [H]", "bond_dissociation_enthalpy_ev": 4.192}
{"bond": "C-H", "radicals_formed": "C[CH]C[SiH2]N(C)C + [H]", "bond_dissociation_enthalpy_ev": 4.169}
{"bond": "N-Si", "radicals_formed": "CCC[SiH2] + C[N]C", "bond_dissociation_enthalpy_ev": 4.052}
{"bond": "C-H", "radicals_formed": "[CH2]N(C)[SiH2]CCC + [H]", "bond_dissociation_enthalpy_ev": 3.950}
{"bond": "Si-H", "radicals_formed": "CCC[SiH]N(C)C + [H]", "bond_dissociation_enthalpy_ev": 3.936}
{"bond": "C-C", "radicals_formed": "[CH3] + [CH2]C[SiH2]N(C)C", "bond_dissociation_enthalpy_ev": 3.752}
{"bond": "C-C", "radicals_formed": "[CH2]C + [CH2][SiH2]N(C)C", "bond_dissociation_enthalpy_ev": 3.714}
{"bond": "C-N", "radicals_formed": "CCC[SiH2][N]C + [CH3]", "bond_dissociation_enthalpy_ev": 3.680}
{"bond": "C-Si", "radicals_formed": "[CH2]CC + CN(C)[SiH2]", "bond_dissociation_enthalpy_ev": 3.667}

O=P(O)(O)OC=CCc1ccccc1:

{"bond": "O-P", "radicals_formed": "O=[P](O)OC=CCc1ccccc1 + [OH]", "bond_dissociation_enthalpy_ev": 5.410}
{"bond": "O-H", "radicals_formed": "[O]P(=O)(O)OC=CCc1ccccc1 + [H]", "bond_dissociation_enthalpy_ev": 5.003}
{"bond": "C-H", "radicals_formed": "O=P(O)(O)OC=CCc1cc[c]cc1 + [H]", "bond_dissociation_enthalpy_ev": 4.913}
{"bond": "C-H", "radicals_formed": "O=P(O)(O)OC=CCc1c[c]ccc1 + [H]", "bond_dissociation_enthalpy_ev": 4.894}
{"bond": "C-H", "radicals_formed": "O=P(O)(O)OC=CCc1[c]cccc1 + [H]", "bond_dissociation_enthalpy_ev": 4.893}
{"bond": "C-H", "radicals_formed": "O=P(O)(O)OC=[C]Cc1ccccc1 + [H]", "bond_dissociation_enthalpy_ev": 4.842}
{"bond": "C-H", "radicals_formed": "O=P(O)(O)O[C]=CCc1ccccc1 + [H]", "bond_dissociation_enthalpy_ev": 4.794}
{"bond": "C-O", "radicals_formed": "[O]P(=O)(O)O + [CH]=CCc1ccccc1", "bond_dissociation_enthalpy_ev": 4.640}
{"bond": "C-C", "radicals_formed": "[CH]=COP(=O)(O)O + [CH2]c1ccccc1", "bond_dissociation_enthalpy_ev": 4.081}
{"bond": "C-C", "radicals_formed": "[CH2]C=COP(=O)(O)O + [c]1ccccc1", "bond_dissociation_enthalpy_ev": 3.918}
{"bond": "O-P", "radicals_formed": "O=[P](O)O + [O]C=CCc1ccccc1", "bond_dissociation_enthalpy_ev": 3.819}
{"bond": "C-H", "radicals_formed": "O=P(O)(O)OC=C[CH]c1ccccc1 + [H]", "bond_dissociation_enthalpy_ev": 3.631}

CC(=O)N1CCC(S)C1:

{"bond": "C-H", "radicals_formed": "CC(=O)N1C[CH]C(S)C1 + [H]", "bond_dissociation_enthalpy_ev": 4.292}
{"bond": "C-H", "radicals_formed": "[CH2]C(=O)N1CCC(S)C1 + [H]", "bond_dissociation_enthalpy_ev": 4.283}
{"bond": "C-H", "radicals_formed": "CC(=O)N1CC[C](S)C1 + [H]", "bond_dissociation_enthalpy_ev": 4.046}
{"bond": "C-H", "radicals_formed": "CC(=O)N1[CH]CC(S)C1 + [H]", "bond_dissociation_enthalpy_ev": 3.941}
{"bond": "C-N", "radicals_formed": "C[C]=O + SC1CC[N]C1", "bond_dissociation_enthalpy_ev": 3.920}
{"bond": "C-H", "radicals_formed": "CC(=O)N1[CH]C(S)CC1 + [H]", "bond_dissociation_enthalpy_ev": 3.916}
{"bond": "C-C", "radicals_formed": "[CH3] + O=[C]N1CCC(S)C1", "bond_dissociation_enthalpy_ev": 3.811}
{"bond": "S-H", "radicals_formed": "CC(=O)N1CCC([S])C1 + [H]", "bond_dissociation_enthalpy_ev": 3.807}
{"bond": "C-S", "radicals_formed": "CC(=O)N1C[CH]CC1 + [SH]", "bond_dissociation_enthalpy_ev": 3.185}